Bond dissociation enthalpy by substituent, computed (gas phase, 298.15 K, ±2 kJ/mol)

| substituent | molecule | product | bond dissociation enthalpy (kJ/mol) |
| --- | --- | --- | --- |
| formyl | C=Cc1ccnc(C=O)n1 | C=Cc1[c]cnc(C=O)n1 + [H] | 478 |
| isopropyl | C=Cc1ccnc(C(C)C)n1 | C=Cc1[c]cnc(C(C)C)n1 + [H] | 478 |
| methylsulfonyl | C=Cc1ccnc(S(C)(=O)=O)n1 | C=Cc1[c]cnc(S(C)(=O)=O)n1 + [H] | 480 |
| trifluoromethyl | C=Cc1ccnc(C(F)(F)F)n1 | C=Cc1[c]cnc(C(F)(F)F)n1 + [H] | 480 |
| nitro | C=Cc1ccnc([N+](=O)[O-])n1 | C=Cc1[c]cnc([N+](=O)[O-])n1 + [H] | 483 |